## Computed conformers (gas phase, atoms numbered as in the SMILES, hydrogens last, ±0.4 kJ/mol)

### FC(F)(F)c1ccc([C@@H]([SiH3])c2ccccc2)cc1

| conformer | shape | ΔE (kJ/mol) |
| --- | --- | --- |
| 1 | F1-C2-C5-C6 149°; C7-C8-C9-Si10 137°; C8-C9-C11-C12 151° | 0.00 |
| 2 | F1-C2-C5-C6 84°; C7-C8-C9-Si10 138°; C8-C9-C11-C12 150° | 0.03 |

### FC(F)(F)c1ccc(Cc2ccccc2)cc1

| conformer | shape | ΔE (kJ/mol) |
| --- | --- | --- |
| 1 | F1-C2-C5-C6 -24°; C7-C8-C9-C10 138°; C8-C9-C10-C11 115° | 0.00 |
| 2 | F1-C2-C5-C6 43°; C7-C8-C9-C10 144°; C8-C9-C10-C11 113° | 0.13 |
| 3 | F1-C2-C5-C6 -50°; C7-C8-C9-C10 110°; C8-C9-C10-C11 108° | 0.73 |
| 4 | F1-C2-C5-C6 32°; C7-C8-C9-C10 105°; C8-C9-C10-C11 -27° | 1.02 |

### F[C@@H](c1ccccc1)[C@@H]1CO1

| conformer | shape | ΔE (kJ/mol) |
| --- | --- | --- |
| 1 | F1-C2-C3-C4 34°; F1-C2-C9-C10 149° | 0.00 |
| 2 | F1-C2-C3-C4 20°; F1-C2-C9-C10 -106° | 0.16 |
| 3 | F1-C2-C3-C4 -127°; F1-C2-C9-C10 18° | 1.72 |